Calculated isomers of C6H11F3N2O (gas phase, 298.15 K, machine-learned potential, ±0.9 kJ/mol):

{"isomer": "CCO[C@H]1CN[C@H](C(F)(F)F)N1", "enthalpy_above_the_lowest_of_these_kj_per_mol": 3}
{"isomer": "CCO[C@H]1CN[C@@H](C(F)(F)F)N1", "enthalpy_above_the_lowest_of_these_kj_per_mol": 0}